Heats of reaction (computed, isolated molecules, 298.15 K, ±0.03 eV)

reaction	type	ΔH (eV)	Gibbs energy of reaction (eV)
CC(=O)C1COC(C#N)C1 + [H][H] ⇌ CC(O)C1COC(C#N)C1	hydrogenation of the C=O bond	-0.645	-0.249